Calculated positions (Å) and forces (eV/Å, ±0.009), one bond to hydrogen stretched or pressed. Atoms in the order of the SMILES, hydrogens last

molecule	bond	relaxed length (Å)	length (Å)	force on H, away from its neighbour (eV/Å)	energy above the relaxed shape (eV)
O=C(O)C1C=C1	C4–H8	1.09	1.00	3.81	0.15
COC[C@H]1CC[C@@H](C(=O)OC)CC1	C13–H31	1.09	0.96	6.26	0.36
CC#C/C=C/C=C/C=C/c1ccccc1	C9–H24	1.09	0.96	6.46	0.37

O=C(O)C1C=C1

atom	x (Å)	y (Å)	z (Å)	Fx (eV/Å)	Fy (eV/Å)	Fz (eV/Å)
O1	0.86	-0.84	1.38	0.03	-0.02	0.04
C2	0.16	-0.95	0.41	0.02	0.06	0.03
O3	-0.32	-2.15	-0.02	0.01	-0.01	0.02
C4	-0.30	0.16	-0.46	2.12	0.87	2.82
C5	-0.47	1.52	0.16	0.02	0.06	0.02
C6	0.58	1.38	-0.58	0.02	0.06	0.02
H7	0.02	-2.80	0.60	-0.01	0.02	-0.02
H8	-0.88	-0.12	-1.23	-2.21	-1.03	-2.93
H9	-1.09	2.10	0.81	0.00	0.00	0.01
H10	1.49	1.74	-1.01	0.01	0.00	0.00

COC[C@H]1CC[C@@H](C(=O)OC)CC1

atom	x (Å)	y (Å)	z (Å)	Fx (eV/Å)	Fy (eV/Å)	Fz (eV/Å)
C1	3.95	1.69	2.40	0.00	-0.01	-0.03
O2	2.96	0.83	1.87	-0.01	0.02	-0.02
C3	2.24	1.45	0.83	0.00	-0.03	0.04
C4	1.17	0.50	0.33	-0.06	0.03	0.08
C5	0.12	0.21	1.39	0.02	-0.01	0.02
C6	-0.82	-0.91	0.93	-0.01	0.02	0.01
C7	-1.04	-0.88	-0.59	-0.03	0.00	-0.01
C8	-2.40	-1.42	-0.97	0.00	-0.01	0.01
O9	-3.42	-1.23	-0.37	0.02	0.00	-0.01
O10	-2.34	-2.13	-2.12	0.01	0.02	0.00
C11	-3.61	-2.61	-2.57	-0.02	0.01	0.01
C12	-0.93	0.56	-1.11	-0.06	0.04	0.09
C13	0.50	1.08	-0.92	-3.28	1.42	4.78
H14	3.50	2.60	2.82	0.00	0.01	0.00
H15	4.67	1.98	1.63	-0.01	0.00	0.01
H16	4.47	1.15	3.18	0.01	0.00	0.02
H17	1.77	2.38	1.20	0.00	0.01	0.00
H18	2.92	1.72	0.01	0.01	0.01	-0.01
H19	1.67	-0.44	0.08	0.01	0.00	-0.01
H20	0.59	-0.07	2.33	-0.01	0.00	0.00
H21	-0.45	1.12	1.58	0.01	0.00	-0.01
H22	-1.79	-0.82	1.42	0.00	0.00	-0.01
H23	-0.41	-1.88	1.20	0.00	-0.01	0.00
H24	-0.29	-1.48	-1.11	0.00	0.00	0.00
H25	-3.40	-3.15	-3.49	0.00	-0.01	-0.02
H26	-4.29	-1.78	-2.76	0.01	0.00	0.00
H27	-4.05	-3.27	-1.83	0.00	-0.01	0.01
H28	-1.64	1.18	-0.55	0.00	-0.02	-0.02
H29	-1.22	0.62	-2.16	0.02	0.00	0.00
H30	0.48	2.17	-0.85	-0.06	0.01	0.09
H31	1.03	0.86	-1.69	3.43	-1.45	-5.03

CC#C/C=C/C=C/C=C/c1ccccc1

atom	x (Å)	y (Å)	z (Å)	Fx (eV/Å)	Fy (eV/Å)	Fz (eV/Å)
C1	-3.86	-6.79	0.06	0.02	0.00	0.00
C2	-2.88	-5.73	-0.08	-0.04	-0.03	0.00
C3	-2.06	-4.84	-0.20	0.03	0.03	0.00
C4	-1.09	-3.82	-0.36	0.02	0.00	-0.01
C5	-1.27	-2.53	0.00	0.01	-0.04	-0.01
C6	-0.27	-1.52	-0.18	0.00	0.04	0.00
C7	-0.45	-0.22	0.18	-0.01	0.00	0.01
C8	0.55	0.80	-0.01	0.17	-0.01	-0.08
C9	0.36	2.09	0.33	5.40	-1.55	-2.54
C10	1.30	3.19	0.17	0.14	-0.07	-0.07
C11	2.57	3.02	-0.40	0.00	0.04	0.01
C12	3.43	4.10	-0.54	-0.02	0.00	0.02
C13	3.05	5.37	-0.12	-0.02	-0.02	-0.01
C14	1.79	5.55	0.45	0.01	-0.02	-0.01
C15	0.93	4.47	0.59	0.00	-0.01	-0.01
H16	-4.37	-6.97	-0.88	0.00	0.00	-0.01
H17	-4.61	-6.53	0.81	0.00	0.00	0.01
H18	-3.38	-7.72	0.37	-0.01	0.00	0.00
H19	-0.14	-4.11	-0.80	-0.01	0.01	0.01
H20	-2.22	-2.24	0.45	-0.02	0.01	0.01
H21	0.67	-1.81	-0.63	0.00	0.00	0.00
H22	-1.39	0.07	0.63	-0.01	0.00	0.00
H23	1.48	0.49	-0.46	-0.01	-0.03	0.00
H24	-0.48	2.33	0.73	-5.66	1.61	2.66
H25	2.89	2.05	-0.74	0.00	-0.01	0.00
H26	4.41	3.95	-0.99	0.02	0.00	-0.01
H27	3.72	6.21	-0.23	0.00	0.01	0.01
H28	1.48	6.53	0.78	-0.01	0.02	0.01
H29	-0.05	4.61	1.03	-0.02	0.01	0.01